Bond dissociation enthalpy by substituent, calculated (isolated molecules, 298.15 K, machine-learned potential, ±2 kJ/mol)

substituent      molecule              product                          bond dissociation enthalpy (kJ/mol)
methyl           CCCCCCC=O             [CH2]CCCC + [CH2]C=O             343.1
carboxy          O=CCCCCCC(=O)O        [CH2]C=O + [CH2]CCCC(=O)O        343.8
mercapto         O=CCCCCCS             [CH2]C=O + [CH2]CCCS             344.3
dimethylamino    CN(C)CCCCCC=O         [CH2]CCCN(C)C + [CH2]C=O         344.5
methoxy          COCCCCCC=O            [CH2]CCCOC + [CH2]C=O            344.6
isopropyl        CC(C)CCCCCC=O         [CH2]CCCC(C)C + [CH2]C=O         345.1
acetyl           CC(=O)CCCCCC=O        [CH2]CCCC(C)=O + [CH2]C=O        345.1
cyano            N#CCCCCCC=O           [CH2]CCCC#N + [CH2]C=O           345.3
bromo            O=CCCCCCBr            [CH2]C=O + [CH2]CCCBr            345.4
H                CCCCCC=O              [CH2]CCC + [CH2]C=O              345.4
amino            NCCCCCC=O             [CH2]CCCN + [CH2]C=O             345.7
ethyl            CCCCCCCC=O            [CH2]CCCCC + [CH2]C=O            345.8
vinyl            C=CCCCCCC=O           [CH2]CCCC=C + [CH2]C=O           345.8
acetoxy          CC(=O)OCCCCCC=O       [CH2]CCCOC(C)=O + [CH2]C=O       345.8
methoxycarbonyl  COC(=O)CCCCCC=O       [CH2]CCCC(=O)OC + [CH2]C=O       345.8
cyclopropyl      O=CCCCCCC1CC1         [CH2]C=O + [CH2]CCCC1CC1         345.9
aminomethyl      NCCCCCCC=O            [CH2]CCCCN + [CH2]C=O            346.0
tert-butyl       CC(C)(C)CCCCCC=O      [CH2]CCCC(C)(C)C + [CH2]C=O      346.0
ethynyl          C#CCCCCCC=O           C#CCCC[CH2] + [CH2]C=O           346.0
fluoro           O=CCCCCCF             [CH2]C=O + [CH2]CCCF             346.0
trifluoromethyl  O=CCCCCCC(F)(F)F      [CH2]C=O + [CH2]CCCC(F)(F)F      346.0
methylthio       CSCCCCCC=O            [CH2]CCCSC + [CH2]C=O            346.1
phenyl           O=CCCCCCc1ccccc1      [CH2]C=O + [CH2]CCCc1ccccc1      346.1
chloro           O=CCCCCCCl            [CH2]C=O + [CH2]CCCCl            346.3
benzyl           O=CCCCCCCc1ccccc1     [CH2]C=O + [CH2]CCCCc1ccccc1     346.3
nitro            O=CCCCCC[N+](=O)[O-]  [CH2]C=O + [CH2]CCC[N+](=O)[O-]  346.8
hydroxy          O=CCCCCCO             [CH2]C=O + [CH2]CCCO             347.0
methylsulfonyl   CS(=O)(=O)CCCCCC=O    [CH2]CCCS(C)(=O)=O + [CH2]C=O    347.8
formyl           O=CCCCCCC=O           [CH2]C=O + [CH2]CCCC=O           347.9
hydroxymethyl    O=CCCCCCCO            [CH2]C=O + [CH2]CCCCO            348.9
acetamido        CC(=O)NCCCCCC=O       [CH2]CCCNC(C)=O + [CH2]C=O       352.2
carbamoyl        NC(=O)CCCCCC=O        [CH2]CCCC(N)=O + [CH2]C=O        354.4

substituent      molecule                product                       bond dissociation enthalpy (kJ/mol)
4-aminophenyl    Nc1ccc(N(O)C(=O)O)cc1   Nc1ccc(N(O)[C]=O)cc1 + [OH]   443.4
4-methoxyphenyl  COc1ccc(N(O)C(=O)O)cc1  COc1ccc(N(O)[C]=O)cc1 + [OH]  443.5
2-thienyl        O=C(O)N(O)c1cccs1       O=[C]N(O)c1cccs1 + [OH]       451.8
isopropyl        CC(C)N(O)C(=O)O         CC(C)N(O)[C]=O + [OH]         452.3
carboxymethyl    O=C(O)CN(O)C(=O)O       O=[C]N(O)CC(=O)O + [OH]       453.5
dihydroxyboryl   O=C(O)N(O)B(O)O         O=[C]N(O)B(O)O + [OH]         460.3
phenoxy          O=C(O)N(O)Oc1ccccc1     O=[C]N(O)Oc1ccccc1 + [OH]     460.7

substituent      molecule                         product                                  bond dissociation enthalpy (kJ/mol)
amino            NC(CO)NC(=O)c1ccccc1             NC(CO)NC(=O)c1c[c]ccc1 + [H]             468.4
aminomethyl      NCC(CO)NC(=O)c1ccccc1            NCC(CO)NC(=O)c1c[c]ccc1 + [H]            471.4
methyl           CC(CO)NC(=O)c1ccccc1             CC(CO)NC(=O)c1c[c]ccc1 + [H]             471.9
acetamido        CC(=O)NC(CO)NC(=O)c1ccccc1       CC(=O)NC(CO)NC(=O)c1c[c]ccc1 + [H]       472.0
methoxy          COC(CO)NC(=O)c1ccccc1            COC(CO)NC(=O)c1c[c]ccc1 + [H]            472.0
vinyl            C=CC(CO)NC(=O)c1ccccc1           C=CC(CO)NC(=O)c1c[c]ccc1 + [H]           472.0
cyano            N#CC(CO)NC(=O)c1ccccc1           N#CC(CO)NC(=O)c1c[c]ccc1 + [H]           472.3
cyclopropyl      O=C(NC(CO)C1CC1)c1ccccc1         O=C(NC(CO)C1CC1)c1c[c]ccc1 + [H]         472.3
phenyl           O=C(NC(CO)c1ccccc1)c1ccccc1      O=C(NC(CO)c1ccccc1)c1c[c]ccc1 + [H]      472.3
dimethylamino    CN(C)C(CO)NC(=O)c1ccccc1         CN(C)C(CO)NC(=O)c1c[c]ccc1 + [H]         472.3
hydroxy          O=C(NC(O)CO)c1ccccc1             O=C(NC(O)CO)c1c[c]ccc1 + [H]             472.4
trifluoromethyl  O=C(NC(CO)C(F)(F)F)c1ccccc1      O=C(NC(CO)C(F)(F)F)c1c[c]ccc1 + [H]      472.4
methylthio       CSC(CO)NC(=O)c1ccccc1            CSC(CO)NC(=O)c1c[c]ccc1 + [H]            472.4
carbamoyl        NC(=O)C(CO)NC(=O)c1ccccc1        NC(=O)C(CO)NC(=O)c1c[c]ccc1 + [H]        472.5
chloro           O=C(NC(Cl)CO)c1ccccc1            O=C(NC(Cl)CO)c1c[c]ccc1 + [H]            472.6
tert-butyl       CC(C)(C)C(CO)NC(=O)c1ccccc1      CC(C)(C)C(CO)NC(=O)c1c[c]ccc1 + [H]      472.6
formyl           O=CC(CO)NC(=O)c1ccccc1           O=CC(CO)NC(=O)c1c[c]ccc1 + [H]           472.6
bromo            O=C(NC(Br)CO)c1ccccc1            O=C(NC(Br)CO)c1c[c]ccc1 + [H]            472.7
acetoxy          CC(=O)OC(CO)NC(=O)c1ccccc1       CC(=O)OC(CO)NC(=O)c1c[c]ccc1 + [H]       472.7
H                O=C(NCCO)c1ccccc1                O=C(NCCO)c1c[c]ccc1 + [H]                472.8
hydroxymethyl    O=C(NC(CO)CO)c1ccccc1            O=C(NC(CO)CO)c1c[c]ccc1 + [H]            472.8
fluoro           O=C(NC(F)CO)c1ccccc1             O=C(NC(F)CO)c1c[c]ccc1 + [H]             472.9
methoxycarbonyl  COC(=O)C(CO)NC(=O)c1ccccc1       COC(=O)C(CO)NC(=O)c1c[c]ccc1 + [H]       472.9
mercapto         O=C(NC(S)CO)c1ccccc1             O=C(NC(S)CO)c1c[c]ccc1 + [H]             472.9
ethyl            CCC(CO)NC(=O)c1ccccc1            CCC(CO)NC(=O)c1c[c]ccc1 + [H]            473.0
ethynyl          C#CC(CO)NC(=O)c1ccccc1           C#CC(CO)NC(=O)c1c[c]ccc1 + [H]           473.0
nitro            O=C(NC(CO)[N+](=O)[O-])c1ccccc1  O=C(NC(CO)[N+](=O)[O-])c1c[c]ccc1 + [H]  473.2
methylsulfonyl   CS(=O)(=O)C(CO)NC(=O)c1ccccc1    CS(=O)(=O)C(CO)NC(=O)c1c[c]ccc1 + [H]    473.4
carboxy          O=C(NC(CO)C(=O)O)c1ccccc1        O=C(NC(CO)C(=O)O)c1c[c]ccc1 + [H]        473.4
acetyl           CC(=O)C(CO)NC(=O)c1ccccc1        CC(=O)C(CO)NC(=O)c1c[c]ccc1 + [H]        473.6
isopropyl        CC(C)C(CO)NC(=O)c1ccccc1         CC(C)C(CO)NC(=O)c1c[c]ccc1 + [H]         476.1